Bond lengths and angles, computed (gas phase, atoms numbered as in the SMILES, hydrogens last)

COC(=O)/C=C\[C@H](C=O)c1ccco1

{"bond": "C1-O2", "length_angstrom": 1.431}
{"bond": "O2-C3", "length_angstrom": 1.343}
{"bond": "C3=O4", "length_angstrom": 1.210}
{"bond": "C3-C5", "length_angstrom": 1.476}
{"bond": "C5=C6", "length_angstrom": 1.337}
{"bond": "C6-C7", "length_angstrom": 1.502}
{"bond": "C7-C8", "length_angstrom": 1.518}
{"bond": "C8=O9", "length_angstrom": 1.205}
{"bond": "C7-C10", "length_angstrom": 1.491}
{"bond": "C10:C11", "length_angstrom": 1.356}
{"bond": "C11:C12", "length_angstrom": 1.433}
{"bond": "C12:C13", "length_angstrom": 1.354}
{"bond": "C13:O14", "length_angstrom": 1.361}
{"bond": "O14:C10", "length_angstrom": 1.366}

{"angle": "C1-O2-C3", "value_degrees": 114.5}
{"angle": "O2-C3-O4", "value_degrees": 122.9}
{"angle": "O2-C3-C5", "value_degrees": 110.3}
{"angle": "O4-C3-C5", "value_degrees": 126.7}
{"angle": "C3-C5-C6", "value_degrees": 124.3}
{"angle": "C5-C6-C7", "value_degrees": 126.1}
{"angle": "C6-C7-C8", "value_degrees": 111.6}
{"angle": "C6-C7-C10", "value_degrees": 112.2}
{"angle": "C8-C7-C10", "value_degrees": 109.5}
{"angle": "C7-C8-O9", "value_degrees": 124.3}
{"angle": "C7-C10-C11", "value_degrees": 133.5}
{"angle": "C7-C10-O14", "value_degrees": 116.2}
{"angle": "C11-C10-O14", "value_degrees": 110.4}
{"angle": "C10-C11-C12", "value_degrees": 106.2}

CO[C@H](C=O)/C=C/C(F)(F)F

{"bond": "C1-O2", "length_angstrom": 1.417}
{"bond": "O2-C3", "length_angstrom": 1.401}
{"bond": "C3-C4", "length_angstrom": 1.528}
{"bond": "C4=O5", "length_angstrom": 1.203}
{"bond": "C3-C6", "length_angstrom": 1.496}
{"bond": "C6=C7", "length_angstrom": 1.328}
{"bond": "C7-C8", "length_angstrom": 1.490}
{"bond": "C8-F9", "length_angstrom": 1.335}
{"bond": "C8-F10", "length_angstrom": 1.340}
{"bond": "C8-F11", "length_angstrom": 1.340}

{"angle": "C1-O2-C3", "value_degrees": 111.9}
{"angle": "O2-C3-C4", "value_degrees": 110.4}
{"angle": "O2-C3-C6", "value_degrees": 110.0}
{"angle": "C4-C3-C6", "value_degrees": 107.4}
{"angle": "C3-C4-O5", "value_degrees": 123.7}
{"angle": "C3-C6-C7", "value_degrees": 123.1}
{"angle": "C6-C7-C8", "value_degrees": 122.2}
{"angle": "C7-C8-F9", "value_degrees": 113.0}
{"angle": "C7-C8-F10", "value_degrees": 111.2}
{"angle": "C7-C8-F11", "value_degrees": 111.0}
{"angle": "F9-C8-F10", "value_degrees": 107.3}
{"angle": "F9-C8-F11", "value_degrees": 107.3}
{"angle": "F10-C8-F11", "value_degrees": 106.8}

CO[C@H](C=O)/C=C/C(N)=O

{"bond": "C1-O2", "length_angstrom": 1.416}
{"bond": "O2-C3", "length_angstrom": 1.404}
{"bond": "C3-C4", "length_angstrom": 1.527}
{"bond": "C4=O5", "length_angstrom": 1.203}
{"bond": "C3-C6", "length_angstrom": 1.494}
{"bond": "C6=C7", "length_angstrom": 1.332}
{"bond": "C7-C8", "length_angstrom": 1.489}
{"bond": "C8-N9", "length_angstrom": 1.360}
{"bond": "C8=O10", "length_angstrom": 1.217}

{"angle": "C1-O2-C3", "value_degrees": 111.9}
{"angle": "O2-C3-C4", "value_degrees": 110.0}
{"angle": "O2-C3-C6", "value_degrees": 110.2}
{"angle": "C4-C3-C6", "value_degrees": 107.4}
{"angle": "C3-C4-O5", "value_degrees": 124.0}
{"angle": "C3-C6-C7", "value_degrees": 124.0}
{"angle": "C6-C7-C8", "value_degrees": 119.5}
{"angle": "C7-C8-N9", "value_degrees": 114.3}
{"angle": "C7-C8-O10", "value_degrees": 123.3}
{"angle": "N9-C8-O10", "value_degrees": 122.4}

CO[C@H](C=O)/C=C/[C@@H]1CO1

{"bond": "C1-O2", "length_angstrom": 1.415}
{"bond": "O2-C3", "length_angstrom": 1.405}
{"bond": "C3-C4", "length_angstrom": 1.524}
{"bond": "C4=O5", "length_angstrom": 1.204}
{"bond": "C3-C6", "length_angstrom": 1.497}
{"bond": "C6=C7", "length_angstrom": 1.332}
{"bond": "C7-C8", "length_angstrom": 1.479}
{"bond": "C8-C9", "length_angstrom": 1.468}
{"bond": "C9-O10", "length_angstrom": 1.428}
{"bond": "O10-C8", "length_angstrom": 1.425}

{"angle": "C1-O2-C3", "value_degrees": 111.8}
{"angle": "O2-C3-C4", "value_degrees": 110.0}
{"angle": "O2-C3-C6", "value_degrees": 110.2}
{"angle": "C4-C3-C6", "value_degrees": 107.2}
{"angle": "C3-C4-O5", "value_degrees": 124.1}
{"angle": "C3-C6-C7", "value_degrees": 123.6}
{"angle": "C6-C7-C8", "value_degrees": 122.7}
{"angle": "C7-C8-C9", "value_degrees": 121.5}
{"angle": "C7-C8-O10", "value_degrees": 116.9}
{"angle": "C9-C8-O10", "value_degrees": 59.2}
{"angle": "C8-C9-O10", "value_degrees": 58.9}
{"angle": "C9-O10-C8", "value_degrees": 61.9}

CO[C@H](C=O)/C=C\[C@H]1CO1

{"bond": "C1-O2", "length_angstrom": 1.413}
{"bond": "O2-C3", "length_angstrom": 1.413}
{"bond": "C3-C4", "length_angstrom": 1.521}
{"bond": "C4=O5", "length_angstrom": 1.204}
{"bond": "C3-C6", "length_angstrom": 1.500}
{"bond": "C6=C7", "length_angstrom": 1.335}
{"bond": "C7-C8", "length_angstrom": 1.479}
{"bond": "C8-C9", "length_angstrom": 1.469}
{"bond": "C9-O10", "length_angstrom": 1.432}
{"bond": "O10-C8", "length_angstrom": 1.426}

{"angle": "C1-O2-C3", "value_degrees": 112.2}
{"angle": "O2-C3-C4", "value_degrees": 105.4}
{"angle": "O2-C3-C6", "value_degrees": 111.8}
{"angle": "C4-C3-C6", "value_degrees": 111.8}
{"angle": "C3-C4-O5", "value_degrees": 124.0}
{"angle": "C3-C6-C7", "value_degrees": 127.9}
{"angle": "C6-C7-C8", "value_degrees": 128.7}
{"angle": "C7-C8-C9", "value_degrees": 121.8}
{"angle": "C7-C8-O10", "value_degrees": 119.4}
{"angle": "C9-C8-O10", "value_degrees": 59.2}
{"angle": "C8-C9-O10", "value_degrees": 58.9}
{"angle": "C9-O10-C8", "value_degrees": 61.9}